**Enthalpies of homolysis (computed, isolated molecules, 298.15 K, some bonds left out, machine-learned potential, ±0.02 eV)**

O=C(O)CNCc1ccccc1:

| bond | radicals formed | enthalpy of homolysis (eV) |
| --- | --- | --- |
| C-H | O=C(O)CNCc1[c]cccc1 + [H] | 4.912 |
| C-H | O=C(O)CNCc1cc[c]cc1 + [H] | 4.892 |
| C-H | O=C(O)CNCc1c[c]ccc1 + [H] | 4.876 |
| C-O | O=[C]CNCc1ccccc1 + [OH] | 4.710 |
| N-H | O=C(O)C[N]Cc1ccccc1 + [H] | 4.184 |
| C-C | [CH2]NCC(=O)O + [c]1ccccc1 | 4.159 |
| C-C | O=[C]O + [CH2]NCc1ccccc1 | 3.717 |
| C-H | O=C(O)CN[CH]c1ccccc1 + [H] | 3.544 |
| C-N | [CH2]C(=O)O + [NH]Cc1ccccc1 | 3.466 |
| C-H | O=C(O)[CH]NCc1ccccc1 + [H] | 3.465 |
| C-N | [NH]CC(=O)O + [CH2]c1ccccc1 | 3.095 |

O=C(O)CNCl:

| bond | radicals formed | enthalpy of homolysis (eV) |
| --- | --- | --- |
| O-H | [O]C(=O)CNCl + [H] | 4.825 |
| C-O | O=[C]CNCl + [OH] | 4.761 |
| N-H | O=C(O)C[N]Cl + [H] | 3.948 |
| C-H | O=C(O)[CH]NCl + [H] | 3.677 |
| C-N | [CH2]C(=O)O + [NH]Cl | 3.072 |
| Cl-N | [NH]CC(=O)O + [Cl] | 2.553 |

O=C(O)CNF:

| bond | radicals formed | enthalpy of homolysis (eV) |
| --- | --- | --- |
| C-O | O=[C]CNF + [OH] | 4.778 |
| N-H | O=C(O)C[N]F + [H] | 3.893 |
| C-H | O=C(O)[CH]NF + [H] | 3.788 |
| C-N | [CH2]C(=O)O + [NH]F | 3.135 |
| F-N | [NH]CC(=O)O + [F] | 3.027 |

O=C(O)CNOC(F)(F)F:

| bond | radicals formed | enthalpy of homolysis (eV) |
| --- | --- | --- |
| C-F | O=C(O)CNO[C](F)F + [F] | 5.587 |
| O-H | [O]C(=O)CNOC(F)(F)F + [H] | 4.849 |
| C-O | O=[C]CNOC(F)(F)F + [OH] | 4.782 |
| N-H | O=C(O)C[N]OC(F)(F)F + [H] | 3.872 |
| C-C | O=[C]O + [CH2]NOC(F)(F)F | 3.816 |
| C-H | O=C(O)[CH]NOC(F)(F)F + [H] | 3.799 |
| C-N | [CH2]C(=O)O + [NH]OC(F)(F)F | 3.076 |
| N-O | [NH]CC(=O)O + [O]C(F)(F)F | 2.856 |

O=C(O)CNS:

| bond | radicals formed | enthalpy of homolysis (eV) |
| --- | --- | --- |
| C-O | O=[C]CNS + [OH] | 4.740 |
| N-H | O=C(O)C[N]S + [H] | 3.781 |
| C-C | O=[C]O + [CH2]NS | 3.768 |
| C-H | O=C(O)[CH]NS + [H] | 3.606 |
| S-H | O=C(O)CN[S] + [H] | 3.122 |
| C-N | [CH2]C(=O)O + [NH]S | 2.839 |
| N-S | [NH]CC(=O)O + [SH] | 2.814 |

O=C(O)CN[N+](=O)[O-]:

| bond | radicals formed | enthalpy of homolysis (eV) |
| --- | --- | --- |
| O-H | [O]C(=O)CN[N+](=O)[O-] + [H] | 4.871 |
| C-O | O=[C]CN[N+](=O)[O-] + [OH] | 4.784 |
| N-H | O=C(O)C[N][N+](=O)[O-] + [H] | 4.534 |
| C-H | O=C(O)[CH]N[N+](=O)[O-] + [H] | 3.750 |
| C-N | [CH2]C(=O)O + [NH][N+](=O)[O-] | 3.710 |
| C-C | O=[C]O + [CH2]N[N+](=O)[O-] | 3.706 |
| N-N | [NH]CC(=O)O + O=[N+][O-] | 2.143 |

O=C(O)CNc1ccc(Cl)cc1:

| bond | radicals formed | enthalpy of homolysis (eV) |
| --- | --- | --- |
| C-H | O=C(O)CNc1c[c]c(Cl)cc1 + [H] | 4.952 |
| C-H | O=C(O)CNc1[c]cc(Cl)cc1 + [H] | 4.898 |
| C-O | O=[C]CNc1ccc(Cl)cc1 + [OH] | 4.769 |
| C-N | [NH]CC(=O)O + Clc1cc[c]cc1 | 4.388 |
| C-Cl | O=C(O)CNc1cc[c]cc1 + [Cl] | 4.239 |
| N-H | O=C(O)C[N]c1ccc(Cl)cc1 + [H] | 3.812 |
| C-C | O=[C]O + [CH2]Nc1ccc(Cl)cc1 | 3.635 |
| C-H | O=C(O)[CH]Nc1ccc(Cl)cc1 + [H] | 3.415 |
| C-N | [CH2]C(=O)O + [NH]c1ccc(Cl)cc1 | 2.983 |

O=C(O)CNc1ccc(F)cc1:

| bond | radicals formed | enthalpy of homolysis (eV) |
| --- | --- | --- |
| C-F | O=C(O)CNc1cc[c]cc1 + [F] | 5.483 |
| C-H | O=C(O)CNc1c[c]c(F)cc1 + [H] | 4.985 |
| C-H | O=C(O)CNc1[c]cc(F)cc1 + [H] | 4.901 |
| C-O | O=[C]CNc1ccc(F)cc1 + [OH] | 4.762 |
| C-N | [NH]CC(=O)O + Fc1cc[c]cc1 | 4.355 |
| N-H | O=C(O)C[N]c1ccc(F)cc1 + [H] | 3.778 |
| C-C | O=[C]O + [CH2]Nc1ccc(F)cc1 | 3.632 |
| C-H | O=C(O)[CH]Nc1ccc(F)cc1 + [H] | 3.401 |
| C-N | [CH2]C(=O)O + [NH]c1ccc(F)cc1 | 2.954 |